Computed bond strengths (isolated molecules, 298.15 K, ±0.6 kcal/mol)

**CC(C)(C)C=CC(=O)OCCC(=O)O**

bond: radicals formed; bond dissociation enthalpy (kcal/mol)
- C-H: CC(C)(C)C=[C]C(=O)OCCC(=O)O + [H] (hydrogen atom); 112.4
- C-H: CC(C)(C)[C]=CC(=O)OCCC(=O)O + [H] (hydrogen atom); 109.8
- O-H: CC(C)(C)C=CC(=O)OCCC([O])=O + [H] (hydrogen atom); 109.7
- C-O: CC(C)(C)C=CC(=O)OCC[C]=O + [OH] (hydroxyl radical); 109.6
- C-C: [CH]=CC(C)(C)C + O=[C]OCCC(=O)O; 106.8
- C-H: [CH2]C(C)(C)C=CC(=O)OCCC(=O)O + [H] (hydrogen atom); 102.4
- C-C: C[C](C)C (tert-butyl radical) + [CH]=CC(=O)OCCC(=O)O; 101.1
- C-O: CC(C)(C)C=C[C]=O + [O]CCC(=O)O; 99.6
- C-H: CC(C)(C)C=CC(=O)O[CH]CC(=O)O + [H] (hydrogen atom); 98.8
- C-H: CC(C)(C)C=CC(=O)OC[CH]C(=O)O + [H] (hydrogen atom); 95.8
- C-C: [CH2]COC(=O)C=CC(C)(C)C + O=[C]O; 93.5
- C-O: CC(C)(C)C=CC([O])=O + [CH2]CC(=O)O; 88.8
- C-C: [CH2]OC(=O)C=CC(C)(C)C + [CH2]C(=O)O; 85.1
- C-C: [CH3] (methyl radical) + C[C](C)C=CC(=O)OCCC(=O)O; 70.4

**CC(C)(C)C=CC(=O)OCCCO**

- C-H: CC(C)(C)C=[C]C(=O)OCCCO + [H] (hydrogen atom); 109.6
- C-H: CC(C)(C)[C]=CC(=O)OCCCO + [H] (hydrogen atom); 107.3
- O-H: CC(C)(C)C=CC(=O)OCCC[O] + [H] (hydrogen atom); 105.7
- C-C: [CH]=CC(C)(C)C + O=[C]OCCCO; 104.9
- C-H: [CH2]C(C)(C)C=CC(=O)OCCCO + [H] (hydrogen atom); 102.4
- C-O: CC(C)(C)C=C[C]=O + [O]CCCO; 99.5
- C-H: CC(C)(C)C=CC(=O)OC[CH]CO + [H] (hydrogen atom); 98.8
- C-C: C[C](C)C (tert-butyl radical) + [CH]=CC(=O)OCCCO; 98.5
- C-H: CC(C)(C)C=CC(=O)O[CH]CCO + [H] (hydrogen atom); 97.9
- C-H: CC(C)(C)C=CC(=O)OCC[CH]O + [H] (hydrogen atom); 96.1
- C-O: [CH2]CCOC(=O)C=CC(C)(C)C + [OH] (hydroxyl radical); 95.0
- C-O: CC(C)(C)C=CC([O])=O + [CH2]CCO; 90.3
- C-C: [CH2]OC(=O)C=CC(C)(C)C + [CH2]CO; 90.0
- C-C: [CH2]COC(=O)C=CC(C)(C)C + [CH2]O; 88.3
- C-C: [CH3] (methyl radical) + C[C](C)C=CC(=O)OCCCO; 67.7

**CC(C)(C)C=CC(=O)OC[Si](C)(C)C**

- C-H: CC(C)(C)C=[C]C(=O)OC[Si](C)(C)C + [H] (hydrogen atom); 112.1
- C-H: CC(C)(C)[C]=CC(=O)OC[Si](C)(C)C + [H] (hydrogen atom); 109.6
- C-C: [CH]=CC(C)(C)C + C[Si](C)(C)CO[C]=O; 105.6
- C-H: [CH2]C(C)(C)C=CC(=O)OC[Si](C)(C)C + [H] (hydrogen atom); 102.3
- C-H: [CH2][Si](C)(C)COC(=O)C=CC(C)(C)C + [H] (hydrogen atom); 101.1
- C-C: C[C](C)C (tert-butyl radical) + [CH]=CC(=O)OC[Si](C)(C)C; 100.4
- C-H: CC(C)(C)C=CC(=O)O[CH][Si](C)(C)C + [H] (hydrogen atom); 93.1
- C-Si: C[Si](C)COC(=O)C=CC(C)(C)C + [CH3] (methyl radical); 92.7
- C-O: CC(C)(C)C=C[C]=O + C[Si](C)(C)C[O]; 90.2
- C-Si: [CH2]OC(=O)C=CC(C)(C)C + C[Si](C)C; 86.5
- C-O: CC(C)(C)C=CC([O])=O + [CH2][Si](C)(C)C; 83.4
- C-C: [CH3] (methyl radical) + C[C](C)C=CC(=O)OC[Si](C)(C)C; 70.6